# Deprotonation enthalpies (calculated, isolated molecules, 298.15 K, ±0.5 kcal/mol)

## CC(=O)Nc1ccc(N)s1

{"ion_formed": "CC(=O)[N-]c1ccc(N)s1", "atom": "N", "deprotonation_enthalpy_kcal_per_mol": 341.3}
{"ion_formed": "CC(=O)Nc1ccc([NH-])s1", "atom": "N", "deprotonation_enthalpy_kcal_per_mol": 351.3}
{"ion_formed": "[CH2-]C(=O)Nc1ccc(N)s1", "atom": "C", "deprotonation_enthalpy_kcal_per_mol": 364.9}

## CC(=O)Nc1ccc(O)s1

{"ion_formed": "CC(=O)Nc1ccc([O-])s1", "atom": "O", "deprotonation_enthalpy_kcal_per_mol": 328.2}
{"ion_formed": "CC(=O)[N-]c1ccc(O)s1", "atom": "N", "deprotonation_enthalpy_kcal_per_mol": 339.7}
{"ion_formed": "[CH2-]C(=O)Nc1ccc(O)s1", "atom": "C", "deprotonation_enthalpy_kcal_per_mol": 364.0}

## CC(=O)Nc1ccc(OC(C)=O)s1

{"ion_formed": "CC(=O)[N-]c1ccc(OC(C)=O)s1", "atom": "N", "deprotonation_enthalpy_kcal_per_mol": 337.9}
{"ion_formed": "[CH2-]C(=O)Oc1ccc(NC(C)=O)s1", "atom": "C", "deprotonation_enthalpy_kcal_per_mol": 354.3}
{"ion_formed": "[CH2-]C(=O)Nc1ccc(OC(C)=O)s1", "atom": "C", "deprotonation_enthalpy_kcal_per_mol": 362.0}

## CC(=O)Nc1ccc(S)s1

{"ion_formed": "CC(=O)Nc1ccc([S-])s1", "atom": "S", "deprotonation_enthalpy_kcal_per_mol": 333.9}
{"ion_formed": "CC(=O)[N-]c1ccc(S)s1", "atom": "N", "deprotonation_enthalpy_kcal_per_mol": 336.1}
{"ion_formed": "[CH2-]C(=O)Nc1ccc(S)s1", "atom": "C", "deprotonation_enthalpy_kcal_per_mol": 360.2}